**Isomers, calculated (isolated molecules, 298.15 K)**

C4H10O7P2 (±2 kJ/mol):

isomer	ΔH relative to the lowest isomer listed (kJ/mol)
C=C(C)CO[P@](=O)(O)OP(=O)(O)O	0.0
C=CCCO[P@](=O)(O)OP(=O)(O)O	11.7
O=P(O)(O)O[P@](=O)(O)OCC1CC1	29.4

C11H20BNO4 (±1.1 kJ/mol):

isomer	ΔH relative to the lowest isomer listed (kJ/mol)
O/N=C/[C@H]1CCC[C@@H]2CCCOC[C@]21B(O)O	0.0
O/N=C/[C@H]1CCC[C@H]2CCCOC[C@@]21B(O)O	10.1
O/N=C\[C@H]1CCC[C@@H]2CCCOC[C@]21B(O)O	15.8
O/N=C/[C@H]1CCC[C@@H]2CCCOC[C@@]21B(O)O	19.6